## Bonds broken and formed (computed, gas phase, 298.15 K, bond dissociation enthalpies in kJ/mol, ±2 kJ/mol)

COP(OC)OCCO + ClCl -> COP(OC)OCCl + OCCl: ΔH -85.6 kJ/mol
  broken: C-C in COP(OC)OCCO 368.9, Cl-Cl in ClCl 242.0
  formed: C-Cl in COP(OC)OCCl 348.4, C-Cl in OCCl 348.1